## Computed deprotonation enthalpies (gas phase, 298.15 K, from a machine-learned potential, ±0.5 kcal/mol)

### O=[N+]([O-])C[N+](=O)[O-]

ion formed: atom; deprotonation enthalpy (kcal/mol)
O=[N+]([O-])[CH-][N+](=O)[O-]: C; 323.2

### OB(O)C(O)S

OB(O)C(O)[S-]: S; 337.4
[O-]B(O)C(O)S: O; 343.8

### CS(=O)(=O)C=CCCO

[CH2-]S(=O)(=O)C=CCCO: C; 359.0
CS(=O)(=O)C=CCC[O-]: O; 360.2

### CCC(=O)NCOC

CCC(=O)[N-]COC: N; 356.8
C[CH-]C(=O)NCOC: C; 371.9

### O=C(C=CCO)C(F)F

O=C(C=CCO)[C-](F)F: C; 351.4
O=C(C=CC[O-])C(F)F: O; 359.8